**Enthalpies of homolysis, computed (gas phase, 298.15 K, ±0.4 kcal/mol)**

**C=C=CCO**

bond: radicals formed, enthalpy of homolysis (kcal/mol)
- C-C: [CH]=C=C + [CH2]O, 76.4
- C-O: [CH2]C=C=C + hydroxyl radical ([OH]), 81.3
- C-H: C=C=C[CH]O + hydrogen atom ([H]), 84.3
- C-H: C=C=[C]CO + hydrogen atom ([H]), 90.3
- C-H: [CH]=C=CCO + hydrogen atom ([H]), 90.4
- O-H: C=C=CC[O] + hydrogen atom ([H]), 105.7

**CCC(=O)CC**

- C-C: ethyl radical ([CH2]C) + CC[C]=O, 83.6
- C-C: methyl radical ([CH3]) + [CH2]C(=O)CC, 84.5
- C-H: C[CH]C(=O)CC + hydrogen atom ([H]), 91.4
- C-H: [CH2]CC(=O)CC + hydrogen atom ([H]), 101.6

**O=C1CC(F)CN1**

- C-H: O=C1CC(F)[CH]N1 + hydrogen atom ([H]), 92.2
- C-H: O=C1[CH]C(F)CN1 + hydrogen atom ([H]), 98.2
- C-H: O=C1C[C](F)CN1 + hydrogen atom ([H]), 99.9
- N-H: O=C1CC(F)C[N]1 + hydrogen atom ([H]), 108.5
- C-F: O=C1C[CH]CN1 + fluorine atom ([F]), 112.1